Calculated tautomeric equilibria (gas phase, 298.15 K, ±0.018 to 0.04 eV)

tautomer A,tautomer B,ΔH (A to B) (eV),ΔG (A to B) (eV),B at equilibrium (%)
C=C(O)OC(C)=Cc1ccc(F)cc1,CC(=O)OC(C)=Cc1ccc(F)cc1,-1.110,-1.139,>99
COC(O)=C1C=C(C#N)OC1=S,COC(=O)c1cc(C#N)oc1S,-0.357,-0.393,>99
COC(=O)C1C=C(C#N)OC1=S,COC(=O)c1cc(C#N)oc1S,-0.676,-0.660,>99
O=[N+]([O-])c1ccc(C(O)CC=C(O)O)cc1,O=C(O)CCC(O)c1ccc([N+](=O)[O-])cc1,-0.997,-0.988,>99
C[Si](C)(C)C1=C(O)C(C(F)F)CC1,C[Si](C)(C)C1CCC(C(F)F)C1=O,-0.429,-0.415,>99
C[Si](C)(C)C1CCC(C(F)F)=C1O,C[Si](C)(C)C1CCC(C(F)F)C1=O,-0.512,-0.497,>99
C=C(O)OCSCC(F)(F)F,CC(=O)OCSCC(F)(F)F,-1.191,-1.204,>99
CN(C)C1=C(O)OC(C(F)(F)F)C1,CN(C)C1CC(C(F)(F)F)OC1=O,-0.925,-0.903,>99
COC(=O)C1=C2SNC=C2OC(C(N)=O)N1C(F)(F)F,COC(=O)C1c2sncc2OC(C(N)=O)N1C(F)(F)F,-0.511,-0.503,>99
COC(=O)C1=C2SNC=C2OC(C(=N)O)N1C(F)(F)F,COC(=O)C1c2sncc2OC(C(N)=O)N1C(F)(F)F,-1.239,-1.246,>99
COC(O)=C1c2sncc2OC(C(=N)O)N1C(F)(F)F,COC(=O)C1c2sncc2OC(C(N)=O)N1C(F)(F)F,-1.308,-1.296,>99
COC(=O)C1c2sncc2OC(C(=N)O)N1C(F)(F)F,COC(=O)C1c2sncc2OC(C(N)=O)N1C(F)(F)F,-0.592,-0.596,>99
CSCN(C)C(O)=CO,CSCN(C)C(=O)CO,-1.144,-1.167,>99
CSCN(C)C(O)C=O,CSCN(C)C(=O)CO,-0.809,-0.849,>99